## Bonds broken and formed (calculated, gas phase, 298.15 K, bond dissociation enthalpies in kJ/mol, ±2 kJ/mol)

CCCNC(=O)COC + O → COCC(=O)O + CCCN
Broken: C-N in CCCNC(=O)COC 414.7, O-H in O 496.4
Formed: C-O in COCC(=O)O 452.6, N-H in CCCN 415.7
ΔH = 911.1 - 868.3 = 42.8 kJ/mol

N=CCC=O + N → N=CN + CC=O
Broken: C-C in N=CCC=O 339.8, N-H in N 448.6
Formed: C-N in N=CN 410.7, C-H in CC=O 398.6
ΔH = 788.4 - 809.3 = -20.9 kJ/mol

OCC1C=CC(O)C=C1 + ClCl → OC1C=CC(Cl)C=C1 + OCCl
Broken: C-C in OCC1C=CC(O)C=C1 263.0, Cl-Cl in ClCl 242.0
Formed: C-Cl in OC1C=CC(Cl)C=C1 251.6, C-Cl in OCCl 348.1
ΔH = 505.0 - 599.7 = -94.7 kJ/mol